Calculated proton affinities (gas phase, 298.15 K, ±0.02 eV):

NC(=O)c1csc(Br)n1:

ion formed,atom,proton affinity (eV)
NC(=O)c1csc(Br)[nH+]1,N,9.095
NC(=[OH+])c1csc(Br)n1,O,9.089

NC(=O)c1csc(C(N)=O)n1:

ion formed,atom,proton affinity (eV)
NC(=O)c1csc(C(N)=O)[nH+]1,N,9.070
NC(=O)c1nc(C(N)=[OH+])cs1,O,9.062
NC(=O)c1csc(C(N)=[OH+])n1,O,8.838

NC(=O)c1csc(C2CC2)n1:

ion formed,atom,proton affinity (eV)
NC(=O)c1csc(C2CC2)[nH+]1,N,9.556
NC(=[OH+])c1csc(C2CC2)n1,O,9.377